# Bonds broken and formed (calculated, isolated molecules, 298.15 K, bond dissociation enthalpies in kcal/mol, from a machine-learned potential, ±0.5 kcal/mol)

COP(=O)(CCCCCN)OC + [H][H] -> COP(=O)(O)CCCCCN + C
Broken: O-C in COP(=O)(CCCCCN)OC 90.1, H-H in [H][H] 104.1
Formed: O-H in COP(=O)(O)CCCCCN 115.4, C-H in C 104.7
ΔH = 194.2 - 220.1 = -25.9 kcal/mol